## Geometry, computed (isolated molecules, Å, at the energy minimum)

17
C5H7FO3S
O -0.844 0.441 0.030
H 2.598 -2.388 -1.610
C -1.529 1.527 0.387
C 2.221 -2.339 -0.591
H 1.417 -3.066 -0.500
H -1.754 0.837 2.383
C -2.399 1.144 1.559
O 2.049 -0.217 0.539
S -1.449 2.991 -0.297
F -3.186 2.181 1.967
H -3.033 0.305 1.270
H -0.414 0.842 -1.948
O 0.690 -0.664 -1.205
C 1.685 -0.970 -0.319
H 3.012 -2.562 0.115
C 0.102 0.590 -1.028
H 0.832 1.347 -0.751

Structure: CC(=O)OCOC(=S)CF

21
C7H12O2
H 1.687 0.569 0.655
H -1.498 2.206 -1.878
H 0.885 -1.135 2.294
H -0.443 -1.560 1.177
H -0.168 1.134 2.617
C 0.193 -0.757 1.546
C 2.003 -1.525 -0.830
H -2.266 0.726 -2.506
O -2.441 -0.169 -0.155
C 0.770 0.044 0.364
H -1.687 0.308 2.174
C -1.547 0.572 -0.503
O 0.949 -0.587 -0.874
H 2.085 -1.964 -1.819
H 2.948 -1.038 -0.570
C -1.454 1.117 -1.901
H -0.222 2.053 0.300
H 1.800 -2.313 -0.101
H -0.492 0.831 -2.327
C -0.446 0.998 0.450
C -0.656 0.489 1.890

Structure: CO[C@@H]1CC[C@@H]1C(C)=O

21
C7H12O2
C 0.864 0.143 -0.528
H -2.571 -0.364 1.598
O 1.195 -1.585 -2.127
H 1.097 0.893 2.004
H 0.943 1.222 -0.677
C 0.961 -0.113 1.610
H 2.893 0.108 0.451
H -2.812 1.393 1.739
C -0.440 0.051 -2.715
H -0.704 -0.634 -3.515
H -0.622 -1.109 0.474
H 0.913 -0.830 2.426
H -1.316 0.318 -2.124
C -2.070 0.600 1.730
H -0.048 0.976 -3.141
H -1.539 0.593 2.685
O -1.188 0.862 0.658
C 0.613 -0.563 -1.831
C -0.183 -0.107 0.575
H 2.082 -1.460 0.273
C 1.931 -0.396 0.439

Structure: CO[C@@H]1CC[C@H]1C(C)=O

16
C5H9NS
C -0.709 -0.104 -0.318
H 1.843 1.873 0.537
C -1.733 -0.566 2.106
H 0.893 -1.519 0.010
S 0.892 -1.187 -2.359
C 0.121 -1.328 -0.728
H 0.436 1.403 -1.310
H -1.516 0.028 -1.042
H -0.526 -2.201 -0.780
H -0.557 2.004 0.018
H 1.001 0.883 1.511
C -1.298 -0.355 1.001
C 0.106 1.191 -0.294
H -2.135 -0.756 3.070
N 1.285 1.031 0.550
H 1.897 -0.395 -1.971

Structure: C#C[C@@H](CN)CS

25
C10H12ClNO
C -0.998 -2.409 2.270
C 0.189 0.620 -0.501
H -2.263 0.239 0.607
H 0.912 2.059 0.873
C 0.189 2.022 0.054
C 0.686 -1.398 0.900
C -1.539 -0.493 0.940
Cl -1.474 -3.630 3.399
H 1.025 -3.109 2.165
C 0.510 3.095 -0.971
H -2.945 -1.520 2.210
C -1.931 -1.476 1.840
N 0.570 0.424 -1.703
H 0.476 4.073 -0.494
C 0.555 -0.909 -2.279
H 1.583 -1.243 -2.422
H -0.790 2.217 0.504
C -0.234 -0.449 0.453
H 1.780 2.099 -1.967
H 0.022 -1.652 -1.684
H 0.099 -0.845 -3.265
O 1.806 2.950 -1.512
H 1.704 -1.368 0.536
C 0.313 -2.378 1.811
H -0.245 3.079 -1.763

Structure: C/N=C(/CCO)c1ccc(Cl)cc1

25
C10H12ClNO
H -0.891 -3.629 -1.239
H 0.801 -1.990 -0.554
C 1.992 0.661 -1.269
H -2.278 0.626 0.851
C -1.985 -0.305 0.390
O 1.638 2.007 -1.532
C 0.850 2.506 1.749
H 2.133 -0.739 0.356
C 0.377 0.469 0.636
C -1.190 -2.697 -0.784
C 1.813 0.293 0.205
H 2.463 0.923 0.806
N -0.066 1.465 1.304
C -0.241 -1.758 -0.392
H 1.428 2.929 0.927
C -0.620 -0.552 0.202
C -2.940 -1.230 0.003
Cl -3.722 -3.581 -1.075
H 0.270 3.297 2.214
C -2.533 -2.424 -0.584
H -3.992 -1.036 0.149
H 0.689 2.096 -1.414
H 1.547 2.117 2.495
H 1.417 -0.019 -1.903
H 3.041 0.571 -1.541

Structure: C/N=C(\CCO)c1ccc(Cl)cc1